Computed enthalpies of homolysis (isolated molecules, 298.15 K, machine-learned potential, ±3 kJ/mol):

**CC(C)(C)CCC(CC(=O)O)S(C)(=O)=O**

{"bond": "O-H", "radicals_formed": "CC(C)(C)CCC(CC([O])=O)S(C)(=O)=O + hydrogen atom ([H])", "enthalpy_of_homolysis_kj_per_mol": 462}
{"bond": "C-O", "radicals_formed": "CC(C)(C)CCC(C[C]=O)S(C)(=O)=O + hydroxyl radical ([OH])", "enthalpy_of_homolysis_kj_per_mol": 460}
{"bond": "C-H", "radicals_formed": "[CH2]S(=O)(=O)C(CCC(C)(C)C)CC(=O)O + hydrogen atom ([H])", "enthalpy_of_homolysis_kj_per_mol": 436}
{"bond": "C-H", "radicals_formed": "[CH2]C(C)(C)CCC(CC(=O)O)S(C)(=O)=O + hydrogen atom ([H])", "enthalpy_of_homolysis_kj_per_mol": 426}
{"bond": "C-H", "radicals_formed": "CC(C)(C)[CH]CC(CC(=O)O)S(C)(=O)=O + hydrogen atom ([H])", "enthalpy_of_homolysis_kj_per_mol": 411}
{"bond": "C-H", "radicals_formed": "CC(C)(C)C[CH]C(CC(=O)O)S(C)(=O)=O + hydrogen atom ([H])", "enthalpy_of_homolysis_kj_per_mol": 406}
{"bond": "C-H", "radicals_formed": "CC(C)(C)CC[C](CC(=O)O)S(C)(=O)=O + hydrogen atom ([H])", "enthalpy_of_homolysis_kj_per_mol": 400}
{"bond": "C-H", "radicals_formed": "CC(C)(C)CCC([CH]C(=O)O)S(C)(=O)=O + hydrogen atom ([H])", "enthalpy_of_homolysis_kj_per_mol": 392}
{"bond": "C-C", "radicals_formed": "[CH2]C(CCC(C)(C)C)S(C)(=O)=O + O=[C]O", "enthalpy_of_homolysis_kj_per_mol": 381}
{"bond": "C-C", "radicals_formed": "[CH2]CC(C)(C)C + CS(=O)(=O)[CH]CC(=O)O", "enthalpy_of_homolysis_kj_per_mol": 373}
{"bond": "C-C", "radicals_formed": "[CH2]C(C)(C)C + [CH2]C(CC(=O)O)S(C)(=O)=O", "enthalpy_of_homolysis_kj_per_mol": 368}
{"bond": "C-C", "radicals_formed": "tert-butyl radical (C[C](C)C) + [CH2]CC(CC(=O)O)S(C)(=O)=O", "enthalpy_of_homolysis_kj_per_mol": 362}
{"bond": "C-C", "radicals_formed": "methyl radical ([CH3]) + C[C](C)CCC(CC(=O)O)S(C)(=O)=O", "enthalpy_of_homolysis_kj_per_mol": 360}
{"bond": "C-C", "radicals_formed": "CC(C)(C)CC[CH]S(C)(=O)=O + [CH2]C(=O)O", "enthalpy_of_homolysis_kj_per_mol": 357}
{"bond": "C-S", "radicals_formed": "CC(C)(C)CC[CH]CC(=O)O + C[S](=O)=O", "enthalpy_of_homolysis_kj_per_mol": 299}
{"bond": "C-S", "radicals_formed": "CC(C)(C)CCC(CC(=O)O)[S](=O)=O + methyl radical ([CH3])", "enthalpy_of_homolysis_kj_per_mol": 295}

**CC(C)(C)CCC(CC(F)(F)F)C1CC1**

{"bond": "C-F", "radicals_formed": "CC(C)(C)CCC(C[C](F)F)C1CC1 + fluorine atom ([F])", "enthalpy_of_homolysis_kj_per_mol": 530}
{"bond": "C-H", "radicals_formed": "CC(C)(C)CCC(CC(F)(F)F)C1[CH]C1 + hydrogen atom ([H])", "enthalpy_of_homolysis_kj_per_mol": 456}
{"bond": "C-H", "radicals_formed": "CC(C)(C)CCC(CC(F)(F)F)[C]1CC1 + hydrogen atom ([H])", "enthalpy_of_homolysis_kj_per_mol": 444}
{"bond": "C-H", "radicals_formed": "[CH2]C(C)(C)CCC(CC(F)(F)F)C1CC1 + hydrogen atom ([H])", "enthalpy_of_homolysis_kj_per_mol": 427}
{"bond": "C-H", "radicals_formed": "CC(C)(C)CCC([CH]C(F)(F)F)C1CC1 + hydrogen atom ([H])", "enthalpy_of_homolysis_kj_per_mol": 424}
{"bond": "C-C", "radicals_formed": "[CH2]C(CCC(C)(C)C)C1CC1 + F[C](F)F", "enthalpy_of_homolysis_kj_per_mol": 422}
{"bond": "C-H", "radicals_formed": "CC(C)(C)[CH]CC(CC(F)(F)F)C1CC1 + hydrogen atom ([H])", "enthalpy_of_homolysis_kj_per_mol": 413}
{"bond": "C-H", "radicals_formed": "CC(C)(C)C[CH]C(CC(F)(F)F)C1CC1 + hydrogen atom ([H])", "enthalpy_of_homolysis_kj_per_mol": 409}
{"bond": "C-C", "radicals_formed": "CC(C)(C)CC[CH]CC(F)(F)F + [CH]1CC1", "enthalpy_of_homolysis_kj_per_mol": 405}
{"bond": "C-H", "radicals_formed": "CC(C)(C)CC[C](CC(F)(F)F)C1CC1 + hydrogen atom ([H])", "enthalpy_of_homolysis_kj_per_mol": 398}
{"bond": "C-C", "radicals_formed": "CC(C)(C)CC[CH]C1CC1 + [CH2]C(F)(F)F", "enthalpy_of_homolysis_kj_per_mol": 373}
{"bond": "C-C", "radicals_formed": "[CH2]C(C)(C)C + [CH2]C(CC(F)(F)F)C1CC1", "enthalpy_of_homolysis_kj_per_mol": 371}
{"bond": "C-C", "radicals_formed": "methyl radical ([CH3]) + C[C](C)CCC(CC(F)(F)F)C1CC1", "enthalpy_of_homolysis_kj_per_mol": 364}
{"bond": "C-C", "radicals_formed": "tert-butyl radical (C[C](C)C) + [CH2]CC(CC(F)(F)F)C1CC1", "enthalpy_of_homolysis_kj_per_mol": 358}
{"bond": "C-C", "radicals_formed": "[CH2]CC(C)(C)C + FC(F)(F)C[CH]C1CC1", "enthalpy_of_homolysis_kj_per_mol": 354}

**CC(C)(C)CCC(CC1CC1)S(C)(=O)=O**

{"bond": "C-H", "radicals_formed": "CC(C)(C)CCC(CC1[CH]C1)S(C)(=O)=O + hydrogen atom ([H])", "enthalpy_of_homolysis_kj_per_mol": 455}
{"bond": "C-H", "radicals_formed": "CC(C)(C)CCC(C[C]1CC1)S(C)(=O)=O + hydrogen atom ([H])", "enthalpy_of_homolysis_kj_per_mol": 445}
{"bond": "C-H", "radicals_formed": "[CH2]S(=O)(=O)C(CCC(C)(C)C)CC1CC1 + hydrogen atom ([H])", "enthalpy_of_homolysis_kj_per_mol": 436}
{"bond": "C-H", "radicals_formed": "[CH2]C(C)(C)CCC(CC1CC1)S(C)(=O)=O + hydrogen atom ([H])", "enthalpy_of_homolysis_kj_per_mol": 426}
{"bond": "C-H", "radicals_formed": "CC(C)(C)[CH]CC(CC1CC1)S(C)(=O)=O + hydrogen atom ([H])", "enthalpy_of_homolysis_kj_per_mol": 414}
{"bond": "C-C", "radicals_formed": "[CH2]C(CCC(C)(C)C)S(C)(=O)=O + [CH]1CC1", "enthalpy_of_homolysis_kj_per_mol": 405}
{"bond": "C-H", "radicals_formed": "CC(C)(C)CC[C](CC1CC1)S(C)(=O)=O + hydrogen atom ([H])", "enthalpy_of_homolysis_kj_per_mol": 401}
{"bond": "C-H", "radicals_formed": "CC(C)(C)CCC([CH]C1CC1)S(C)(=O)=O + hydrogen atom ([H])", "enthalpy_of_homolysis_kj_per_mol": 398}
{"bond": "C-H", "radicals_formed": "CC(C)(C)C[CH]C(CC1CC1)S(C)(=O)=O + hydrogen atom ([H])", "enthalpy_of_homolysis_kj_per_mol": 397}
{"bond": "C-C", "radicals_formed": "[CH2]CC(C)(C)C + CS(=O)(=O)[CH]CC1CC1", "enthalpy_of_homolysis_kj_per_mol": 370}
{"bond": "C-C", "radicals_formed": "[CH2]C(C)(C)C + [CH2]C(CC1CC1)S(C)(=O)=O", "enthalpy_of_homolysis_kj_per_mol": 365}
{"bond": "C-C", "radicals_formed": "methyl radical ([CH3]) + C[C](C)CCC(CC1CC1)S(C)(=O)=O", "enthalpy_of_homolysis_kj_per_mol": 362}
{"bond": "C-C", "radicals_formed": "tert-butyl radical (C[C](C)C) + [CH2]CC(CC1CC1)S(C)(=O)=O", "enthalpy_of_homolysis_kj_per_mol": 361}
{"bond": "C-C", "radicals_formed": "CC(C)(C)CC[CH]S(C)(=O)=O + [CH2]C1CC1", "enthalpy_of_homolysis_kj_per_mol": 360}
{"bond": "C-S", "radicals_formed": "CC(C)(C)CC[CH]CC1CC1 + C[S](=O)=O", "enthalpy_of_homolysis_kj_per_mol": 298}
{"bond": "C-S", "radicals_formed": "CC(C)(C)CCC(CC1CC1)[S](=O)=O + methyl radical ([CH3])", "enthalpy_of_homolysis_kj_per_mol": 291}